## Reaction enthalpies from bond strengths, computed (gas phase, 298.15 K, bond dissociation enthalpies in kcal/mol, machine-learned potential, ±0.5 kcal/mol)

C=CCOC(Cl)C=C + water, O -> allyl alcohol, C=CCO + C=CC(O)Cl: ΔH 5.4 kcal/mol
  broken: C-O in C=CCOC(Cl)C=C 73.2, O-H in water, O 118.6
  formed: C-O in allyl alcohol, C=CCO 79.2, O-H in C=CC(O)Cl 107.2

O=[N+]([O-])C=CCCl + water, O -> O=[N+]([O-])C=CCO + hydrogen chloride, Cl: ΔH 4.2 kcal/mol
  broken: C-Cl in O=[N+]([O-])C=CCCl 66.7, O-H in water, O 118.6
  formed: C-O in O=[N+]([O-])C=CCO 78.1, Cl-H in hydrogen chloride, Cl 103.0

C#CCCC(C)C(C)=O + hydrogen chloride, Cl -> chloroacetylene, C#CCl + CCC(C)C(C)=O: ΔH 18.1 kcal/mol
  broken: C-C in C#CCCC(C)C(C)=O 126.2, Cl-H in hydrogen chloride, Cl 103.0
  formed: C-Cl in chloroacetylene, C#CCl 109.6, C-H in CCC(C)C(C)=O 101.5